Enthalpies of isomers of C17H27N3S, computed (isolated molecules, 298.15 K, ±1.3 kJ/mol)

isomer	enthalpy above the lowest of these (kJ/mol)
CC(C)(C)[C@H]1[C@H](/N=C/n2ccnc2)CC[C@@]2(C)CCS[C@@H]12	0.0
CC(C)(C)[C@H]1[C@H](/N=C/n2ccnc2)CC[C@]2(C)CCS[C@H]12	19.4
CC(C)(C)[C@H]1[C@H](/N=C/n2ccnc2)CC[C@]2(C)CCS[C@@H]12	62.6
CC(C)(C)[C@H]1[C@H](/N=C\n2ccnc2)CC[C@]2(C)CCS[C@@H]12	82.3